# Conformers (calculated, isolated molecules, atoms numbered as in the SMILES, hydrogens last, machine-learned potential, ±0.1 kcal/mol)

## CN(C)[C@@H](CONc1nnoc1/C=N/O)[C@@H](Cl)Nc1ccnnn1

conformer  shape                                                                                                                                                        ΔE (kcal/mol)
1          C1-N2-C4-C5 60°; N2-C4-C5-O6 -99°; C4-C5-O6-N7 -176°; C5-O6-N7-C8 -115°; O6-N7-C8-N9 54°                                                                     0.00
2          C1-N2-C4-C5 -81°; N2-C4-C5-O6 -70°; C4-C5-O6-N7 173°; C5-O6-N7-C8 -129°; O6-N7-C8-N9 -155°                                                                   0.13
3          C1-N2-C4-C5 162°; N2-C4-C5-O6 168°; C4-C5-O6-N7 168°; C5-O6-N7-C8 142°; O6-N7-C8-N9 112°; hydrogen bond N18-H···O6 2.28 Å; hydrogen bond N18-H···N14 2.26 Å  1.07
4          C1-N2-C4-C5 -45°; N2-C4-C5-O6 71°; C4-C5-O6-N7 179°; C5-O6-N7-C8 -108°; O6-N7-C8-N9 58°                                                                      1.30
5          C1-N2-C4-C5 -79°; N2-C4-C5-O6 -53°; C4-C5-O6-N7 -62°; C5-O6-N7-C8 153°; O6-N7-C8-N9 145°                                                                     2.61

## CN(C)[C@@H](CONc1nnoc1/C=N\O)[C@@H](Cl)Nc1ccnnn1

conformer  shape                                                                                                                                                                                       ΔE (kcal/mol)
1          C1-N2-C4-C5 -58°; N2-C4-C5-O6 64°; C4-C5-O6-N7 167°; C5-O6-N7-C8 -137°; O6-N7-C8-N9 36°; hydrogen bond N7-H···O15 2.00 Å; hydrogen bond N18-H···O6 2.24 Å; hydrogen bond N18-H···N9 2.20 Å  0.00
2          C1-N2-C4-C5 78°; N2-C4-C5-O6 85°; C4-C5-O6-N7 177°; C5-O6-N7-C8 -99°; O6-N7-C8-N9 76°; hydrogen bond N7-H···O15 2.06 Å                                                                      1.08
3          C1-N2-C4-C5 30°; N2-C4-C5-O6 55°; C4-C5-O6-N7 177°; C5-O6-N7-C8 131°; O6-N7-C8-N9 -49°; hydrogen bond N7-H···O15 1.99 Å; hydrogen bond O15-H···N22 2.18 Å                                   3.62
4          C1-N2-C4-C5 -81°; N2-C4-C5-O6 -65°; C4-C5-O6-N7 78°; C5-O6-N7-C8 72°; O6-N7-C8-N9 -141°; hydrogen bond N7-H···N2 2.01 Å                                                                     4.50
5          C1-N2-C4-C5 77°; N2-C4-C5-O6 -140°; C4-C5-O6-N7 -120°; C5-O6-N7-C8 136°; O6-N7-C8-N9 171°; hydrogen bond N18-H···O15 2.05 Å                                                                 4.52

## CN(C)[C@@H](CS(C)(=O)=O)c1nc2ncc(CCO)nc2o1

conformer  shape                                                                                                                               ΔE (kcal/mol)
1          C1-N2-C4-C5 163°; N2-C4-C5-S6 -160°; C4-C5-S6-C7 -177°; N2-C4-C10-N11 89°; C14-C15-C16-C17 -133°; hydrogen bond O18-H···N19 2.08 Å  0.00
2          C1-N2-C4-C5 -71°; N2-C4-C5-S6 -160°; C4-C5-S6-C7 -175°; N2-C4-C10-N11 86°; C14-C15-C16-C17 -144°; hydrogen bond O18-H···N19 2.09 Å  0.02
3          C1-N2-C4-C5 -179°; N2-C4-C5-S6 168°; C4-C5-S6-C7 52°; N2-C4-C10-N11 127°; C14-C15-C16-C17 143°; hydrogen bond O18-H···N19 2.11 Å    0.63
4          C1-N2-C4-C5 157°; N2-C4-C5-S6 -69°; C4-C5-S6-C7 81°; N2-C4-C10-N11 84°; C14-C15-C16-C17 105°                                        0.88
5          C1-N2-C4-C5 169°; N2-C4-C5-S6 -48°; C4-C5-S6-C7 -38°; N2-C4-C10-N11 92°; C14-C15-C16-C17 136°; hydrogen bond O18-H···N19 2.10 Å     1.38

## CN(C)[C@@H](Cc1nnns1)N1[C@@H](C(N)=O)NC[C@@H]1S

conformer  shape                                                                                              ΔE (kcal/mol)
1          C1-N2-C4-C5 78°; N2-C4-C5-C6 -157°; C4-C5-C6-N7 50°; N2-C4-N11-C12 -174°; N11-C12-C13-N14 136°     0.00
2          C1-N2-C4-C5 173°; N2-C4-C5-C6 -92°; C4-C5-C6-N7 120°; N2-C4-N11-C12 128°; N11-C12-C13-N14 148°     0.15
3          C1-N2-C4-C5 81°; N2-C4-C5-C6 -67°; C4-C5-C6-N7 -55°; N2-C4-N11-C12 179°; N11-C12-C13-N14 139°      0.42
4          C1-N2-C4-C5 -66°; N2-C4-C5-C6 -151°; C4-C5-C6-N7 -103°; N2-C4-N11-C12 -122°; N11-C12-C13-N14 110°  1.61
5          C1-N2-C4-C5 -56°; N2-C4-C5-C6 -131°; C4-C5-C6-N7 62°; N2-C4-N11-C12 179°; N11-C12-C13-N14 36°      1.94